Computed forces (eV/Å, ±0.009) and positions (Å), distorted molecules. Atoms in the order of the SMILES, hydrogens last

CC#C[C@H](C=O)/C=C/c1ccc(OC)cc1

Energy above the relaxed shape: 3.701 eV

atom Fx Fy Fz x y z
C1 1.657 3.848 5.136 5.001 1.425 -1.165
C2 0.155 -0.559 -0.219 4.275 0.545 -0.277
C3 -0.298 -2.151 1.899 3.573 -0.231 0.324
C4 1.369 6.129 -2.235 2.876 -1.362 1.229
C5 -1.239 5.437 -6.850 3.245 -2.636 0.689
O6 2.902 -9.032 6.774 3.547 -3.506 1.304
C7 -3.506 -0.645 2.739 1.449 -1.150 1.029
C8 2.065 -0.010 -0.799 0.680 -0.276 0.347
C9 3.818 4.354 -3.589 -0.796 -0.221 0.213
C10 -1.785 -5.105 3.369 -1.631 -0.996 0.853
C11 1.497 3.270 -3.208 -3.001 -0.898 0.827
C12 -1.861 -1.158 3.026 -3.462 0.179 -0.061
O13 -1.676 1.300 -1.490 -4.812 0.244 -0.071
C14 1.410 -0.164 1.860 -5.437 1.337 -0.886
C15 4.383 -5.501 1.014 -2.678 1.183 -0.553
C16 -4.090 -1.744 4.041 -1.273 0.807 -0.655
H17 -1.654 -0.994 -0.353 6.112 1.615 -0.895
H18 0.248 -1.310 -0.945 4.607 2.478 -0.926
H19 -0.421 -0.851 -3.943 4.912 1.178 -2.122
H20 -0.220 -0.333 -0.010 3.222 -1.195 2.249
H21 -0.492 0.675 -0.454 3.295 -2.752 -0.408
H22 -0.065 -0.166 -0.996 0.927 -1.718 1.837
H23 -1.190 -0.486 -0.002 1.332 0.454 -0.203
H24 -0.721 1.149 -0.285 -1.165 -1.872 1.397
H25 -1.187 -1.011 0.680 -3.651 -1.532 1.321
H26 0.643 -0.002 -0.409 -5.174 1.265 -1.924
H27 -0.582 -0.110 0.506 -6.491 1.175 -0.852
H28 -0.399 -1.186 -0.671 -5.148 2.337 -0.432
H29 -1.900 3.688 -2.862 -2.996 1.831 -1.208
H30 3.138 2.668 -1.727 -0.730 1.593 -0.913

CC(C)c1ccc(C(F)F)[nH]1

Energy above the relaxed shape: 0.306 eV

atom Fx Fy Fz x y z
C1 -0.742 0.229 0.661 0.359 -1.841 1.652
C2 4.529 -2.199 -1.623 0.384 -1.608 0.173
C3 -1.018 0.107 0.050 -0.671 -2.354 -0.586
C4 -0.727 0.699 0.212 0.554 -0.207 -0.234
C5 0.042 -0.151 0.010 1.488 0.483 -0.975
C6 0.002 -0.044 0.009 1.064 1.836 -1.057
C7 -0.071 -0.027 0.069 -0.115 1.931 -0.363
C8 0.004 0.049 0.007 -0.978 3.097 -0.115
F9 0.004 -0.011 -0.021 -1.112 3.342 1.224
F10 0.003 -0.003 -0.001 -2.249 2.878 -0.568
N11 0.006 0.474 -0.130 -0.415 0.688 0.132
H12 0.021 0.042 -0.123 1.181 -1.359 2.177
H13 0.002 0.046 -0.131 0.357 -2.902 1.904
H14 -0.044 -0.050 0.399 -0.575 -1.416 2.026
H15 -1.892 0.911 0.658 1.417 -2.099 -0.190
H16 0.090 0.073 0.069 -0.684 -3.418 -0.347
H17 0.092 0.077 0.065 -0.582 -2.240 -1.664
H18 -0.307 -0.183 -0.187 -1.632 -1.934 -0.282
H19 0.013 -0.009 -0.008 2.375 0.054 -1.408
H20 0.005 -0.018 0.009 1.561 2.647 -1.562
H21 -0.010 -0.009 0.004 -0.594 3.997 -0.590
H22 0.000 -0.003 0.000 -1.228 0.477 0.682

CO[C@@H]1CC[C@@H](c2ccc(Cl)cc2)CC1

Energy above the relaxed shape: 0.305 eV

atom Fx Fy Fz x y z
C1 -0.075 -0.064 0.136 -0.151 1.492 -4.464
O2 0.248 1.158 -0.240 0.634 1.754 -3.324
C3 -0.213 -4.778 -2.105 0.403 0.949 -2.220
C4 -0.402 0.861 0.501 -0.921 1.109 -1.552
C5 0.103 -0.018 -0.037 -1.093 0.180 -0.355
C6 0.004 0.009 0.001 0.069 0.324 0.631
C7 -0.017 -0.028 0.039 -0.100 -0.556 1.842
C8 -0.003 0.007 -0.032 -0.207 0.000 3.116
C9 0.004 0.002 0.044 -0.365 -0.795 4.245
C10 0.004 0.000 -0.012 -0.417 -2.172 4.098
Cl11 -0.001 0.002 -0.006 -0.612 -3.177 5.496
C12 -0.003 -0.030 0.009 -0.313 -2.758 2.843
C13 0.016 0.046 -0.016 -0.156 -1.948 1.727
C14 -0.095 -0.010 -0.075 1.396 0.067 -0.088
C15 0.395 0.845 0.577 1.562 0.986 -1.294
H16 0.026 -0.002 0.052 0.153 2.199 -5.230
H17 0.019 0.006 -0.004 -1.219 1.623 -4.271
H18 0.013 -0.030 0.069 0.017 0.474 -4.830
H19 -0.018 1.761 0.849 0.393 -0.178 -2.662
H20 -0.368 0.126 0.210 -0.924 2.151 -1.220
H21 0.139 -0.009 -0.055 -1.757 0.984 -2.242
H22 0.009 0.009 -0.015 -1.140 -0.858 -0.700
H23 0.017 0.017 -0.034 -2.037 0.385 0.153
H24 0.001 -0.004 0.000 0.078 1.363 0.980
H25 0.001 0.006 0.003 -0.166 1.075 3.230
H26 -0.002 -0.004 -0.013 -0.446 -0.355 5.229
H27 -0.001 0.002 0.002 -0.354 -3.833 2.747
H28 -0.004 -0.006 -0.009 -0.075 -2.412 0.753
H29 -0.011 0.019 -0.012 1.427 -0.977 -0.416
H30 -0.001 0.018 -0.029 2.226 0.202 0.607
H31 -0.120 0.006 -0.086 2.493 0.772 -1.819
H32 0.330 0.084 0.287 1.606 2.029 -0.967

C=C(C)[SiH2]CC(F)(F)F

Energy above the relaxed shape: 6.228 eV

atom Fx Fy Fz x y z
C1 0.274 -1.554 -1.653 -0.228 2.677 0.232
C2 15.579 4.926 4.350 -0.595 1.453 -0.335
C3 -20.322 -5.617 -2.021 -1.797 1.296 -0.407
Si4 -2.778 -0.868 0.251 0.738 0.120 -0.585
C5 -0.359 -1.763 -7.788 0.437 -1.287 0.644
C6 1.146 9.969 -9.775 1.136 -2.623 0.427
F7 -2.910 -10.495 10.436 1.146 -3.362 1.295
F8 6.529 2.983 0.296 2.373 -2.266 0.357
F9 -3.069 -1.959 -1.514 1.100 -3.137 -0.803
H10 1.601 0.654 0.341 0.795 2.832 0.353
H11 -0.202 -0.651 0.233 -0.867 3.561 0.308
H12 -0.315 -0.393 -0.659 -2.063 0.936 -1.403
H13 1.923 2.096 -0.959 -2.392 0.317 0.172
H14 1.752 -0.066 0.442 -2.646 2.048 -0.291
H15 2.470 1.026 0.088 1.902 0.798 -0.400
H16 0.307 0.062 -0.438 0.433 -0.517 -1.863
H17 -3.578 -0.481 0.141 -0.561 -1.404 0.560
H18 1.951 2.129 8.228 0.688 -1.151 1.527